## Conformers of COCC(N)(O)O (calculated, isolated molecules, atoms numbered as in the SMILES, hydrogens last, ±0.1 kcal/mol)

conformer: shape, ΔE (kcal/mol)
- 1: C1-O2-C3-C4 92°; O2-C3-C4-N5 167°; C3-C4-N5-H13 -68°; C3-C4-O6-H15 -39°; C3-C4-O7-H16 -178°; hydrogen bond O6-H···O2 2.16 Å, 0.00
- 2: C1-O2-C3-C4 -180°; O2-C3-C4-N5 179°; C3-C4-N5-H13 149°; C3-C4-O6-H15 47°; C3-C4-O7-H16 -41°; hydrogen bond O7-H···O2 2.20 Å, 0.41
- 3: C1-O2-C3-C4 -179°; O2-C3-C4-N5 -167°; C3-C4-N5-H13 -55°; C3-C4-O6-H15 179°; C3-C4-O7-H16 43°; hydrogen bond O7-H···O2 2.13 Å, 0.63
- 4: C1-O2-C3-C4 97°; O2-C3-C4-N5 51°; C3-C4-N5-H13 -48°; C3-C4-O6-H15 154°; C3-C4-O7-H16 -179°, 0.72
- 5: C1-O2-C3-C4 -178°; O2-C3-C4-N5 -48°; C3-C4-N5-H13 -89°; C3-C4-O6-H15 -91°; C3-C4-O7-H16 -153°, 1.06